# Computed enthalpies of isomers of C12H14N3OP (isolated molecules, 298.15 K, ±3 kJ/mol)

isomer	relative enthalpy (kJ/mol)
CP(C)[C@H](Oc1cnncn1)c1ccccc1	0
Cc1ccnc(/C=C(\c2ncon2)P(C)C)c1	21